Calculated proton affinities (gas phase, 298.15 K, machine-learned potential, ±0.5 kcal/mol):

Cc1cccc(CCS)c1:

ion formed,atom,proton affinity (kcal/mol)
Cc1cccc(CC[SH2+])c1,S,197.2

NS(=O)(=O)c1cnsc1:

ion formed,atom,proton affinity (kcal/mol)
NS(=O)(=O)c1c[nH+]sc1,N,203.3
NS(=O)(=[OH+])c1cnsc1,O,188.8

C=COCB(O)O:

ion formed,atom,proton affinity (kcal/mol)
C=C[OH+]CB(O)O,O,190.1
C=COCB(O)[OH2+],O,182.2

C=CCC(=NO)S(C)=O:

ion formed,atom,proton affinity (kcal/mol)
C=CCC(=NO)S(C)=[OH+],O,211.7
C=CCC(=[NH+]O)S(C)=O,N,208.4

CSC1C=CC(c2ccccc2)C=C1:

ion formed,atom,proton affinity (kcal/mol)
C[SH+]C1C=CC(c2ccccc2)C=C1,S,206.6

C=CC(CC(C=C)C(C)(C)C)OC(C)=O:

ion formed,atom,proton affinity (kcal/mol)
C=CC(CC(C=C)C(C)(C)C)OC(C)=[OH+],O,206.2
C=CC(CC(C=C)C(C)(C)C)[OH+]C(C)=O,O,189.2

O=C(O)c1cocc1C1CC1:

ion formed,atom,proton affinity (kcal/mol)
OC(=[OH+])c1cocc1C1CC1,O,204.4

CC(N)(C#N)[Si](C)(C)C:

ion formed,atom,proton affinity (kcal/mol)
CC([NH3+])(C#N)[Si](C)(C)C,N,211.5
CC(N)(C#[NH+])[Si](C)(C)C,N,199.0

CC(=O)CC=Cc1cccc(CC(C)=O)c1:

ion formed,atom,proton affinity (kcal/mol)
CC(=O)Cc1cccc(C=CCC(C)=[OH+])c1,O,220.0
CC(=O)CC=Cc1cccc(CC(C)=[OH+])c1,O,209.5